A relaxed molecule: calculated positions (Å); atoms in no particular order

atom,x (Å),y (Å),z (Å)
C1,-0.461,3.243,1.912
H2,2.059,0.245,-1.952
H3,0.953,1.331,3.795
P4,-0.717,1.428,2.033
H5,2.170,-0.863,-0.568
H6,1.563,-1.690,-3.458
C7,-0.490,-0.504,-0.029
H8,2.478,-2.653,-2.285
H9,-0.448,3.678,2.911
H10,-1.286,3.690,1.359
H11,-1.095,1.532,-0.349
C12,1.662,-1.944,-2.403
C13,0.140,-0.827,-1.372
C14,0.294,-2.308,-1.786
C15,-1.929,-0.987,0.029
H16,-1.954,-2.068,-0.142
H17,-2.352,-0.779,1.014
C18,0.903,0.964,2.769
H19,0.415,-2.945,-0.907
H20,0.622,1.351,0.011
C21,-0.378,0.992,0.275
C22,1.670,-0.676,-1.522
H23,0.477,3.484,1.409
H24,-3.590,-0.562,-0.900
H25,1.006,-0.119,2.800
H26,0.059,-1.071,0.734
H27,-0.465,-2.739,-2.437
O28,-2.670,-0.310,-0.983
H29,-0.372,-0.273,-2.160
H30,1.736,1.384,2.203

Bonds of each atom but hydrogen, with their lengths:
C1: P4 1.837, H9 1.090, H10 1.089, H23 1.091
P4: C1 1.837, C18 1.839, C21 1.843
C7: C13 1.518, C15 1.519, C21 1.531, H26 1.098
C12: H6 1.090, H8 1.087, C14 1.544, C22 1.544
C13: C7 1.518, C14 1.545, C22 1.545, H29 1.091
C14: C12 1.544, C13 1.545, H19 1.092, H27 1.089
C15: C7 1.519, H16 1.095, H17 1.092, O28 1.425
C18: H3 1.091, P4 1.839, H25 1.088, H30 1.091
C21: P4 1.843, C7 1.531, H11 1.093, H20 1.095
C22: H2 1.088, H5 1.093, C12 1.544, C13 1.545
O28: C15 1.425, H24 0.957

SMILES: CP(C)C[C@@H](CO)C1CCC1

Atoms in the order of the SMILES: C1, P4, C18, C21, C7, C15, O28, C13, C22, C12, C14